Relaxed molecules, calculated positions (Å). Atoms in the order of the SMILES, hydrogens last

atom x y z
C1 -0.516 -2.388 1.698
P2 -1.514 -2.426 0.156
C3 -2.853 -3.531 0.722
N4 -2.372 -0.932 0.321
C5 -1.807 0.194 0.097
C6 -0.430 0.440 -0.304
C7 0.044 1.694 -0.433
C8 1.380 2.064 -0.836
C9 1.865 3.343 -0.983
C10 3.219 3.381 -1.398
C11 3.744 2.131 -1.560
S12 2.601 0.905 -1.211
H13 -0.113 -3.384 1.880
H14 0.317 -1.695 1.595
H15 -1.131 -2.087 2.548
H16 -3.266 -3.192 1.672
H17 -2.463 -4.543 0.829
H18 -3.644 -3.543 -0.026
H19 -2.423 1.089 0.207
H20 0.203 -0.415 -0.520
H21 -0.621 2.525 -0.217
H22 1.259 4.217 -0.798
H23 3.778 4.287 -1.572
H24 4.741 1.863 -1.869

Bonds of each atom but hydrogen, with their lengths:
C1: P2 1.837, H13 1.090, H14 1.088, H15 1.091
P2: C1 1.837, C3 1.826, N4 1.731
C3: P2 1.826, H16 1.090, H17 1.090, H18 1.089
N4: P2 1.731, C5 1.280
C5: N4 1.280, C6 1.455, H19 1.092
C6: C5 1.455, C7 1.347, H20 1.086
C7: C6 1.347, C8 1.444, H21 1.086
C8: C7 1.444, C9 1.376, S12 1.725
C9: C8 1.376, C10 1.417, H22 1.080
C10: C9 1.417, C11 1.365, H23 1.079
C11: C10 1.365, S12 1.712, H24 1.078
S12: C8 1.725, C11 1.712

Double bonds: N4=C5, C6=C7
Aromatic bonds: C8:C9, C8:S12, C9:C10, C10:C11, C11:S12

SMILES: CP(C)/N=C\C=C\c1cccs1


atom x y z
C1 1.882 1.096 -1.347
S2 1.687 0.560 0.321
O3 0.899 1.528 1.021
O4 2.971 0.165 0.818
C5 0.722 -0.954 0.193
C6 -0.721 -0.681 -0.097
S7 -1.349 -0.548 -1.588
O8 -1.380 -0.542 1.059
C9 -2.742 -0.198 1.023
Br10 -3.857 -1.762 0.780
H11 2.466 2.011 -1.283
H12 0.907 1.288 -1.784
H13 2.425 0.336 -1.902
H14 1.178 -1.568 -0.579
H15 0.846 -1.415 1.172
H16 -2.979 0.212 1.995
H17 -2.955 0.475 0.201

Bonds of each atom but hydrogen, with their lengths:
C1: S2 1.763, H11 1.087, H12 1.086, H13 1.086
S2: C1 1.763, O3 1.431, O4 1.432, C5 1.800
O3: S2 1.431
O4: S2 1.432
C5: S2 1.800, C6 1.497, H14 1.087, H15 1.089
C6: C5 1.497, S7 1.623, O8 1.338
S7: C6 1.623
O8: C6 1.338, C9 1.405
C9: O8 1.405, Br10 1.936, H16 1.081, H17 1.084
Br10: C9 1.936

Double bonds: S2=O3, S2=O4, C6=S7

SMILES: CS(=O)(=O)CC(=S)OCBr


atom x y z
C1 -1.131 2.474 2.350
C2 -0.908 2.057 1.241
C3 -0.611 1.461 -0.060
C4 0.110 0.122 0.103
O5 -0.682 -0.785 0.853
C6 0.394 -0.543 -1.231
Si7 1.083 -2.279 -1.034
H8 -1.333 2.871 3.315
H9 0.008 2.140 -0.648
H10 -1.540 1.294 -0.607
H11 1.056 0.302 0.626
H12 -0.899 -0.366 1.692
H13 1.107 0.063 -1.793
H14 -0.526 -0.587 -1.819
H15 2.139 -2.271 -0.002
H16 0.043 -3.254 -0.668
H17 1.687 -2.699 -2.317

Bonds of each atom but hydrogen, with their lengths:
C1: C2 1.206, H8 1.063
C2: C1 1.206, C3 1.462
C3: C2 1.462, C4 1.529, H9 1.091, H10 1.091
C4: C3 1.529, O5 1.419, C6 1.517, H11 1.096
O5: C4 1.419, H12 0.963
C6: C4 1.517, Si7 1.878, H13 1.092, H14 1.093
Si7: C6 1.878, H15 1.477, H16 1.472, H17 1.479

Triple bond: C1#C2

SMILES: C#CC[C@@H](O)C[SiH3]